Conformers, computed (isolated molecules, atoms numbered as in the SMILES, hydrogens last, ±0.1 kcal/mol)

O=Cc1ccc2ccc(-c3ccccc3)nc2c1

| conformer | shape | relative energy (kcal/mol) |
| --- | --- | --- |
| 1 | O1-C2-C3-C4 0°; C8-C9-C10-C11 -155° | 0.00 |
| 2 | O1-C2-C3-C4 180°; C8-C9-C10-C11 -154° | 1.36 |

CN(C)c1cncc(C(N)=O)c1

| conformer | shape | relative energy (kcal/mol) |
| --- | --- | --- |
| 1 | C1-N2-C4-C5 18°; C7-C8-C9-N10 18°; C8-C9-N10-H21 18° | 0.00 |
| 2 | C1-N2-C4-C5 163°; C7-C8-C9-N10 -156°; C8-C9-N10-H21 24° | 1.63 |

C=CCCC[C@H](Cl)c1ccc(N)cc1

| conformer | shape | relative energy (kcal/mol) |
| --- | --- | --- |
| 1 | C1-C2-C3-C4 123°; C2-C3-C4-C5 -57°; C3-C4-C5-C6 -56°; C4-C5-C6-Cl7 -59°; C5-C6-C8-C9 -115° | 0.00 |
| 2 | C1-C2-C3-C4 -121°; C2-C3-C4-C5 57°; C3-C4-C5-C6 59°; C4-C5-C6-Cl7 -180°; C5-C6-C8-C9 -124° | 0.08 |
| 3 | C1-C2-C3-C4 -118°; C2-C3-C4-C5 65°; C3-C4-C5-C6 179°; C4-C5-C6-Cl7 -176°; C5-C6-C8-C9 57° | 0.11 |
| 4 | C1-C2-C3-C4 -119°; C2-C3-C4-C5 -178°; C3-C4-C5-C6 179°; C4-C5-C6-Cl7 -175°; C5-C6-C8-C9 -121° | 0.31 |
| 5 | C1-C2-C3-C4 119°; C2-C3-C4-C5 -65°; C3-C4-C5-C6 179°; C4-C5-C6-Cl7 -175°; C5-C6-C8-C9 -123° | 0.42 |

CC(=O)NCSCOC(C)=O

| conformer | shape | relative energy (kcal/mol) |
| --- | --- | --- |
| 1 | C1-C2-N4-C5 171°; C2-N4-C5-S6 -117°; N4-C5-S6-C7 53°; C5-S6-C7-O8 60°; S6-C7-O8-C9 -137° | 0.00 |
| 2 | C1-C2-N4-C5 177°; C2-N4-C5-S6 -99°; N4-C5-S6-C7 80°; C5-S6-C7-O8 80°; S6-C7-O8-C9 81° | 1.59 |
| 3 | C1-C2-N4-C5 -176°; C2-N4-C5-S6 178°; N4-C5-S6-C7 -67°; C5-S6-C7-O8 132°; S6-C7-O8-C9 -80°; hydrogen bond N4-H···O11 1.96 Å | 2.10 |
| 4 | C1-C2-N4-C5 12°; C2-N4-C5-S6 85°; N4-C5-S6-C7 166°; C5-S6-C7-O8 96°; S6-C7-O8-C9 -82° | 4.66 |
| 5 | C1-C2-N4-C5 -11°; C2-N4-C5-S6 -74°; N4-C5-S6-C7 -58°; C5-S6-C7-O8 -65°; S6-C7-O8-C9 -171° | 5.38 |

CC(=O)c1cc(N(C)C)n[nH]1

| conformer | shape | relative energy (kcal/mol) |
| --- | --- | --- |
| 1 | C1-C2-C4-C5 1°; C5-C6-N7-C8 164° | 0.00 |
| 2 | C1-C2-C4-C5 180°; C5-C6-N7-C8 162° | 3.01 |

CC(=O)[C@H]1C=C(Cl)C1

| conformer | shape | relative energy (kcal/mol) |
| --- | --- | --- |
| 1 | C1-C2-C4-C5 80° | 0.00 |
| 2 | C1-C2-C4-C5 74° | 0.04 |